**Conformers (computed, isolated molecules, atoms numbered as in the SMILES, hydrogens last, ±0.4 kJ/mol)**

**N#C[C@@H]1CC[C@@]23NN[C@@H](CC(=O)c4ccncn4)[C@@H]2C[C@H]3C1**

conformer	shape	ΔE (kJ/mol)
1	N8-C9-C10-C11 78°; C9-C10-C11-O12 85°; C10-C11-C13-C14 -170°; C2 on C3 axial; N7 on C6 equatorial; C19 on C6 axial; C20 on C21 axial; hydrogen bond N8-H···N18 2.18 Å	0.00
2	N8-C9-C10-C11 -172°; C9-C10-C11-O12 0°; C10-C11-C13-C14 -177°	1.79
3	N8-C9-C10-C11 -171°; C9-C10-C11-O12 -1°; C10-C11-C13-C14 -178°	1.85
4	N8-C9-C10-C11 -51°; C9-C10-C11-O12 103°; C10-C11-C13-C14 172°	2.08
5	N8-C9-C10-C11 -175°; C9-C10-C11-O12 73°; C10-C11-C13-C14 -177°	3.63

**COC(=O)c1cc(-c2ccccc2)[nH]n1**

conformer	shape	ΔE (kJ/mol)
1	C1-O2-C3-O4 0°; O2-C3-C5-C6 -180°; C6-C7-C8-C9 30°	0.00
2	C1-O2-C3-O4 0°; O2-C3-C5-C6 0°; C6-C7-C8-C9 30°	3.29
3	C1-O2-C3-O4 171°; O2-C3-C5-C6 166°; C6-C7-C8-C9 -152°	30.66

**C[P@@](CCl)[C@](CN)(CCCO)n1nnc(C(=O)CN)n1**

conformer	shape	ΔE (kJ/mol)
1	C1-P2-C3-Cl4 -72°; C1-P2-C5-C6 170°; P2-C5-C6-N7 50°; C5-C6-N7-H28 85°; P2-C5-C8-C9 58°	0.00
2	C1-P2-C3-Cl4 -78°; C1-P2-C5-C6 175°; P2-C5-C6-N7 -172°; C5-C6-N7-H28 -73°; P2-C5-C8-C9 57°; hydrogen bond O11-H···N7 2.03 Å	2.38
3	C1-P2-C3-Cl4 32°; C1-P2-C5-C6 179°; P2-C5-C6-N7 -178°; C5-C6-N7-H28 156°; P2-C5-C8-C9 77°	4.37
4	C1-P2-C3-Cl4 39°; C1-P2-C5-C6 171°; P2-C5-C6-N7 48°; C5-C6-N7-H28 -160°; P2-C5-C8-C9 163°	4.71
5	C1-P2-C3-Cl4 -167°; C1-P2-C5-C6 -153°; P2-C5-C6-N7 -175°; C5-C6-N7-H28 -80°; P2-C5-C8-C9 73°	6.37

**C=C(C)CC(=N)CC#N**

conformer	shape	ΔE (kJ/mol)
1	C1-C2-C4-C5 110°; C2-C4-C5-N6 119°; C4-C5-C7-C8 -50°	0.00
2	C1-C2-C4-C5 102°; C2-C4-C5-N6 -20°; C4-C5-C7-C8 -59°	0.06
3	C1-C2-C4-C5 101°; C2-C4-C5-N6 -18°; C4-C5-C7-C8 47°	0.65
4	C1-C2-C4-C5 108°; C2-C4-C5-N6 117°; C4-C5-C7-C8 -52°	4.47